## Bond lengths and angles, calculated (gas phase, atoms numbered as in the SMILES, hydrogens last)

### Clc1cccc(N[C@@]23CC[C@H]2CS3)n1

| bond | length (Å) |
| --- | --- |
| Cl1-C2 | 1.735 |
| C2:C3 | 1.388 |
| C3:C4 | 1.389 |
| C4:C5 | 1.386 |
| C5:C6 | 1.400 |
| C6-N7 | 1.379 |
| N7-C8 | 1.438 |
| C8-C9 | 1.563 |
| C9-C10 | 1.591 |
| C10-C11 | 1.558 |
| C11-C12 | 1.541 |
| C12-S13 | 1.891 |
| C6:N14 | 1.340 |
| N14:C2 | 1.316 |
| C11-C8 | 1.492 |
| S13-C8 | 1.901 |
| C3-H15 | 1.078 |
| C4-H16 | 1.081 |
| C5-H17 | 1.079 |
| N7-H18 | 1.010 |
| C9-H19 | 1.087 |
| C9-H20 | 1.087 |
| C10-H21 | 1.087 |
| C10-H22 | 1.085 |
| C11-H23 | 1.091 |
| C12-H24 | 1.087 |
| C12-H25 | 1.086 |

| angle | value (degrees) |
| --- | --- |
| Cl1-C2-C3 | 118.6 |
| Cl1-C2-N14 | 116.1 |
| C3-C2-N14 | 125.4 |
| C2-C3-C4 | 116.4 |
| C3-C4-C5 | 120.2 |
| C4-C5-C6 | 117.9 |
| C5-C6-N7 | 122.8 |
| C5-C6-N14 | 122.6 |
| N7-C6-N14 | 114.6 |
| C6-N7-C8 | 119.6 |
| N7-C8-C9 | 106.6 |
| N7-C8-C11 | 114.1 |
| N7-C8-S13 | 108.8 |
| C9-C8-C11 | 86.6 |

### NN1CC[C@@H](CO)CC1=O

| bond | length (Å) |
| --- | --- |
| N1-N2 | 1.414 |
| N2-C3 | 1.457 |
| C3-C4 | 1.514 |
| C4-C5 | 1.519 |
| C5-C6 | 1.513 |
| C6-O7 | 1.420 |
| C5-C8 | 1.522 |
| C8-C9 | 1.513 |
| C9=O10 | 1.223 |
| C9-N2 | 1.362 |
| N1-H11 | 1.015 |
| N1-H12 | 1.017 |
| C3-H13 | 1.094 |
| C3-H14 | 1.088 |
| C4-H15 | 1.088 |
| C4-H16 | 1.094 |
| C5-H17 | 1.095 |
| C6-H18 | 1.094 |
| C6-H19 | 1.096 |
| O7-H20 | 0.958 |
| C8-H21 | 1.095 |
| C8-H22 | 1.089 |

| angle | value (degrees) |
| --- | --- |
| N1-N2-C3 | 113.6 |
| N1-N2-C9 | 117.3 |
| C3-N2-C9 | 125.1 |
| N2-C3-C4 | 111.4 |
| C3-C4-C5 | 110.1 |
| C4-C5-C6 | 112.4 |
| C4-C5-C8 | 108.8 |
| C6-C5-C8 | 110.3 |
| C5-C6-O7 | 108.2 |
| C5-C8-C9 | 114.5 |
| C8-C9-O10 | 121.5 |
| C8-C9-N2 | 117.2 |
| O10-C9-N2 | 121.4 |

### C=C(CO/C=C/[Si](C)(C)C)c1ccc(OC)cc1

| bond | length (Å) |
| --- | --- |
| C1=C2 | 1.339 |
| C2-C3 | 1.499 |
| C3-O4 | 1.420 |
| O4-C5 | 1.353 |
| C5=C6 | 1.341 |
| C6-Si7 | 1.853 |
| Si7-C8 | 1.869 |
| Si7-C9 | 1.869 |
| Si7-C10 | 1.870 |
| C2-C11 | 1.477 |
| C11:C12 | 1.401 |
| C12:C13 | 1.382 |
| C13:C14 | 1.395 |
| C14-O15 | 1.359 |
| O15-C16 | 1.414 |
| C14:C17 | 1.392 |
| C17:C18 | 1.392 |
| C18:C11 | 1.393 |
| C1-H19 | 1.081 |
| C1-H20 | 1.080 |
| C3-H21 | 1.092 |
| C3-H22 | 1.095 |
| C5-H23 | 1.083 |
| C6-H24 | 1.085 |
| C8-H25 | 1.091 |
| C8-H26 | 1.091 |
| C8-H27 | 1.091 |
| C9-H28 | 1.091 |
| C9-H29 | 1.090 |
| C9-H30 | 1.091 |
| C10-H31 | 1.091 |
| C10-H32 | 1.091 |
| C10-H33 | 1.091 |
| C12-H34 | 1.081 |
| C13-H35 | 1.080 |
| C16-H36 | 1.091 |
| C16-H37 | 1.091 |
| C16-H38 | 1.085 |
| C17-H39 | 1.079 |
| C18-H40 | 1.081 |

| angle | value (degrees) |
| --- | --- |
| C1-C2-C3 | 119.1 |
| C1-C2-C11 | 123.0 |
| C3-C2-C11 | 117.8 |
| C2-C3-O4 | 108.8 |
| C3-O4-C5 | 116.2 |
| O4-C5-C6 | 128.5 |
| C5-C6-Si7 | 122.0 |
| C6-Si7-C8 | 109.8 |
| C6-Si7-C9 | 109.8 |
| C6-Si7-C10 | 109.3 |
| C8-Si7-C9 | 109.7 |
| C8-Si7-C10 | 109.6 |
| C9-Si7-C10 | 108.6 |
| C2-C11-C12 | 121.3 |